Calculated conformers (isolated molecules, atoms numbered as in the SMILES, hydrogens last, from a machine-learned potential, ±0.4 kJ/mol):

COCC(=O)CCC=O

conformer: shape | relative energy (kJ/mol)
1: C1-O2-C3-C4 176°; O2-C3-C4-O5 163°; C3-C4-C6-C7 -164°; C4-C6-C7-C8 68°; C6-C7-C8-O9 6° | 0.0
2: C1-O2-C3-C4 76°; O2-C3-C4-O5 -5°; C3-C4-C6-C7 144°; C4-C6-C7-C8 -65°; C6-C7-C8-O9 1° | 1.7
3: C1-O2-C3-C4 -76°; O2-C3-C4-O5 146°; C3-C4-C6-C7 -153°; C4-C6-C7-C8 66°; C6-C7-C8-O9 2° | 2.4
4: C1-O2-C3-C4 75°; O2-C3-C4-O5 -3°; C3-C4-C6-C7 -178°; C4-C6-C7-C8 180°; C6-C7-C8-O9 0° | 8.5

CC(C)(C)N1CCC(S(C)(=O)=O)CC1

1: C1-C2-N5-C6 56°; C7-C8-S9-C10 -64°; C2 on N5 equatorial; S9 on C8 equatorial | 0.0
2: C1-C2-N5-C6 59°; C7-C8-S9-C10 175°; C2 on N5 equatorial; S9 on C8 equatorial | 0.7
3: C1-C2-N5-C6 -175°; C7-C8-S9-C10 -61° | 17.4
4: C1-C2-N5-C6 -54°; C7-C8-S9-C10 68° | 21.8
5: C1-C2-N5-C6 -66°; C7-C8-S9-C10 59° | 24.5

CC(=O)OCN(C)C(=O)COc1ccccc1

1: C1-C2-O4-C5 -180°; C2-O4-C5-N6 162°; O4-C5-N6-C7 73°; C5-N6-C8-O9 176°; N6-C8-C10-O11 49° | 0.0
2: C1-C2-O4-C5 177°; C2-O4-C5-N6 -83°; O4-C5-N6-C7 -58°; C5-N6-C8-O9 -165°; N6-C8-C10-O11 50° | 3.6
3: C1-C2-O4-C5 178°; C2-O4-C5-N6 -89°; O4-C5-N6-C7 88°; C5-N6-C8-O9 166°; N6-C8-C10-O11 -60° | 6.9
4: C1-C2-O4-C5 -176°; C2-O4-C5-N6 -179°; O4-C5-N6-C7 79°; C5-N6-C8-O9 3°; N6-C8-C10-O11 42° | 8.4
5: C1-C2-O4-C5 176°; C2-O4-C5-N6 -176°; O4-C5-N6-C7 -74°; C5-N6-C8-O9 177°; N6-C8-C10-O11 -57° | 12.1

O[C@@H]1C[C@@H]1/C=C/Cl

1: H8-O1-C2-C3 146°; C3-C4-C5-C6 146° | 0.0
2: H8-O1-C2-C3 -74°; C3-C4-C5-C6 140° | 2.4
3: H8-O1-C2-C3 -72°; C3-C4-C5-C6 -105° | 9.6

O[C@@H]1C[C@@H]1/C=C\Cl

1: H8-O1-C2-C3 -74°; C3-C4-C5-C6 136° | 0.0
2: H8-O1-C2-C3 139°; C3-C4-C5-C6 -144° | 3.0

O[C@@H]1C[C@H]1/C=C/Cl

1: H8-O1-C2-C3 150°; C3-C4-C5-C6 -16° | 0.0
2: H8-O1-C2-C3 -75°; C3-C4-C5-C6 -21° | 0.4
3: H8-O1-C2-C3 -74°; C3-C4-C5-C6 99° | 2.8
4: H8-O1-C2-C3 146°; C3-C4-C5-C6 95° | 3.3
5: H8-O1-C2-C3 18°; C3-C4-C5-C6 101° | 11.1